**Calculated bond dissociation enthalpy by substituent (gas phase, 298.15 K, machine-learned potential, ±0.5 kcal/mol)**

| substituent | molecule | product | bond dissociation enthalpy (kcal/mol) |
| --- | --- | --- | --- |
| phenyl | O=C(CCc1ccccc1)OO | [CH2]C(=O)OO + [CH2]c1ccccc1 | 74.7 |
| methylthio | CSCCC(=O)OO | [CH2]SC + [CH2]C(=O)OO | 78.0 |
| carboxy | O=C(O)CCC(=O)OO | [CH2]C(=O)O + [CH2]C(=O)OO | 83.1 |
| methoxycarbonyl | COC(=O)CCC(=O)OO | [CH2]C(=O)OC + [CH2]C(=O)OO | 83.4 |
| isopropyl | CC(C)CCC(=O)OO | [CH2]C(C)C + [CH2]C(=O)OO | 86.6 |
| H | CCC(=O)OO | [CH3] + [CH2]C(=O)OO | 86.8 |
| benzyl | O=C(CCCc1ccccc1)OO | [CH2]C(=O)OO + [CH2]Cc1ccccc1 | 87.8 |
| trifluoromethyl | O=C(CCC(F)(F)F)OO | [CH2]C(=O)OO + [CH2]C(F)(F)F | 88.4 |